## Bond dissociation enthalpy by substituent, computed (gas phase, 298.15 K, ±0.03 eV)

substituent: molecule, product, bond dissociation enthalpy (eV)
ethynyl: C#CCNC(=O)c1cccc(C#C)c1, C#CCNC(=O)c1[c]ccc(C#C)c1 + [H], 4.837
carboxy: C#Cc1cccc(C(=O)NCC(=O)O)c1, C#Cc1cc[c]c(C(=O)NCC(=O)O)c1 + [H], 4.843
cyclopropyl: C#Cc1cccc(C(=O)NCC2CC2)c1, C#Cc1cc[c]c(C(=O)NCC2CC2)c1 + [H], 4.824
methyl: C#Cc1cccc(C(=O)NCC)c1, C#Cc1cc[c]c(C(=O)NCC)c1 + [H], 4.827
mercapto: C#Cc1cccc(C(=O)NCS)c1, C#Cc1cc[c]c(C(=O)NCS)c1 + [H], 4.843
acetyl: C#Cc1cccc(C(=O)NCC(C)=O)c1, C#Cc1cc[c]c(C(=O)NCC(C)=O)c1 + [H], 4.843
fluoro: C#Cc1cccc(C(=O)NCF)c1, C#Cc1cc[c]c(C(=O)NCF)c1 + [H], 4.825
hydroxymethyl: C#Cc1cccc(C(=O)NCCO)c1, C#Cc1cc[c]c(C(=O)NCCO)c1 + [H], 4.830
hydroxy: C#Cc1cccc(C(=O)NCO)c1, C#Cc1cc[c]c(C(=O)NCO)c1 + [H], 4.850
bromo: C#Cc1cccc(C(=O)NCBr)c1, C#Cc1cc[c]c(C(=O)NCBr)c1 + [H], 4.824
cyano: C#Cc1cccc(C(=O)NCC#N)c1, C#Cc1cc[c]c(C(=O)NCC#N)c1 + [H], 4.835
vinyl: C#Cc1cccc(C(=O)NCC=C)c1, C#Cc1cc[c]c(C(=O)NCC=C)c1 + [H], 4.832
isopropyl: C#Cc1cccc(C(=O)NCC(C)C)c1, C#Cc1cc[c]c(C(=O)NCC(C)C)c1 + [H], 4.824
phenyl: C#Cc1cccc(C(=O)NCc2ccccc2)c1, C#Cc1cc[c]c(C(=O)NCc2ccccc2)c1 + [H], 4.830
formyl: C#Cc1cccc(C(=O)NCC=O)c1, C#Cc1cc[c]c(C(=O)NCC=O)c1 + [H], 4.840
H: C#Cc1cccc(C(=O)NC)c1, C#Cc1cc[c]c(C(=O)NC)c1 + [H], 4.828
chloro: C#Cc1cccc(C(=O)NCCl)c1, C#Cc1cc[c]c(C(=O)NCCl)c1 + [H], 4.823
methoxy: C#Cc1cccc(C(=O)NCOC)c1, C#Cc1cc[c]c(C(=O)NCOC)c1 + [H], 4.824
aminomethyl: C#Cc1cccc(C(=O)NCCN)c1, C#Cc1cc[c]c(C(=O)NCCN)c1 + [H], 4.844
trifluoromethyl: C#Cc1cccc(C(=O)NCC(F)(F)F)c1, C#Cc1cc[c]c(C(=O)NCC(F)(F)F)c1 + [H], 4.832

isopropyl: CC(C)CC(=O)OC(=O)C[SiH3], CC(C)CC([O])=O + O=[C]C[SiH3], 3.887
oxiranyl: O=C(C[SiH3])OC(=O)CC1CO1, O=[C]C[SiH3] + [O]C(=O)CC1CO1, 3.907
formyl: O=CCC(=O)OC(=O)C[SiH3], [O]C(=O)CC=O + O=[C]C[SiH3], 3.940
benzyl: O=C(C[SiH3])OC(=O)CCc1ccccc1, O=[C]C[SiH3] + [O]C(=O)CCc1ccccc1, 3.968
fluoromethyl: O=C(C[SiH3])OC(=O)CCF, O=[C]C[SiH3] + [O]C(=O)CCF, 3.917
H: CC(=O)OC(=O)C[SiH3], CC([O])=O + O=[C]C[SiH3], 3.868

4-cyanophenyl: N#Cc1ccc(CN(C=O)CC(F)(F)F)cc1, N#Cc1ccc(C[N]CC(F)(F)F)cc1 + [CH]=O, 4.058
H: CN(C=O)CC(F)(F)F, C[N]CC(F)(F)F + [CH]=O, 4.040
2-hydroxyethyl: O=CN(CCCO)CC(F)(F)F, [CH]=O + OCCC[N]CC(F)(F)F, 4.040
carboxymethyl: O=CN(CCC(=O)O)CC(F)(F)F, [CH]=O + O=C(O)CC[N]CC(F)(F)F, 4.024
hydroxy: O=CN(CO)CC(F)(F)F, [CH]=O + OC[N]CC(F)(F)F, 4.099
oxiranyl: O=CN(CC1CO1)CC(F)(F)F, [CH]=O + FC(F)(F)C[N]CC1CO1, 4.099
silyl: O=CN(C[SiH3])CC(F)(F)F, [CH]=O + FC(F)(F)C[N]C[SiH3], 3.877
hydroxymethyl: O=CN(CCO)CC(F)(F)F, [CH]=O + OCC[N]CC(F)(F)F, 4.023